Bond dissociation enthalpies of C=Cn1cnnn1 (calculated, gas phase, 298.15 K, ±1.8 kJ/mol)

bond: radicals formed | bond dissociation enthalpy (kJ/mol)
C-H: C=Cn1[c]nnn1 + hydrogen atom, [H] | 505.2
C-H: [CH]=Cn1cnnn1 + hydrogen atom, [H] | 473.3
C-H: C=[C]n1cnnn1 + hydrogen atom, [H] | 470.0
C-N: vinyl radical, [CH]=C + C1=NN=N[N]1 | 460.9